Enthalpies of isomers, calculated (isolated molecules, 298.15 K)

C7H11NO3S (±0.5 kcal/mol)

isomer,relative enthalpy (kcal/mol)
CC(=O)CCC(=O)SCC(N)=O,0.0
C=C[C@H](S)OC(=O)CNC(C)=O,20.9
CC(=O)NCSC(=O)C[C@H]1CO1,36.0
CS[C@H]1CC(=O)N(OC(C)=O)C1,42.4
CC(C)c1coc(S(C)(=O)=O)n1,43.3
C=C(C)C[C@](O)(C#N)S(C)(=O)=O,51.2
CC(C)c1cc(S(C)(=O)=O)no1,62.0
C=C[C@H](CCO)S/C=C/[N+](=O)[O-],115.0

C6H11NO (±0.4 kcal/mol)

isomer,relative enthalpy (kcal/mol)
C=CC[C@H](CC)N=O,0.0
C[C@H](N=O)C1CCC1,3.1
C[C@H](CC1CC1)N=O,5.4
CC[C@H](N=O)C1CC1,5.5
O=NCCC1CCC1,6.2

C4H6BF3O3 (±0.2 kcal/mol)

isomer,relative enthalpy (kcal/mol)
C/C(=C/B(O)O)OC(F)(F)F,0.0
C/C(=C\B(O)O)OC(F)(F)F,0.9